# Calculated bonds broken and formed (gas phase, 298.15 K, bond dissociation enthalpies in kJ/mol, ±1.9 kJ/mol)

CCCC(C)C#N + C → CC#N + CCCCC; broken C-C in CCCC(C)C#N 502.4, C-H in C 438.0; formed C-C in CC#N 511.7, C-H in CCCCC 412.9; ΔH 940.4 - 924.6 = 15.8 kJ/mol

CCCOCCN + CCl → CCOCCN + CCCl; broken C-C in CCCOCCN 361.6, C-Cl in CCl 349.7; formed C-C in CCOCCN 366.0, C-Cl in CCCl 354.2; ΔH 711.3 - 720.2 = -8.9 kJ/mol

CC1OC1N + BrBr → NC1OC1Br + CBr; broken C-C in CC1OC1N 395.1, Br-Br in BrBr 192.5; formed C-Br in NC1OC1Br 305.7, C-Br in CBr 293.5; ΔH 587.6 - 599.2 = -11.6 kJ/mol

C1CN1 + CCl → CC1CN1 + Cl; broken C-H in C1CN1 438.6, C-Cl in CCl 349.7; formed C-C in CC1CN1 404.6, H-Cl in Cl 431.1; ΔH 788.3 - 835.7 = -47.4 kJ/mol